## Reaction enthalpies from bond strengths (calculated, gas phase, 298.15 K, bond dissociation enthalpies in kJ/mol, ±1.9 kJ/mol)

N=C(O)CC1CC1 + water, O → hydrogen peroxide, OO + N=CCC1CC1: ΔH 341.9 kJ/mol
  broken: O-C in N=C(O)CC1CC1 471.6, O-H in water, O 496.4
  formed: O-O in hydrogen peroxide, OO 209.5, C-H in N=CCC1CC1 416.6

N=C(O)CC1CCC1 + water, O → hydrogen peroxide, OO + N=CCC1CCC1: ΔH 337.3 kJ/mol
  broken: O-C in N=C(O)CC1CCC1 449.2, O-H in water, O 496.4
  formed: O-O in hydrogen peroxide, OO 209.5, C-H in N=CCC1CCC1 398.8

N=C(O)CC=O + methane, C → methanol, CO + N=CCC=O: ΔH 102.5 kJ/mol
  broken: O-C in N=C(O)CC=O 449.8, C-H in methane, C 438.0
  formed: O-C in methanol, CO 384.1, C-H in N=CCC=O 401.2